# Conformers, computed (isolated molecules, atoms numbered as in the SMILES, hydrogens last, machine-learned potential, ±0.004 eV)

## C#CC/C=C/C=C\C=C/OC(F)(F)F

conformer	shape	energy above the lowest (eV)
1	C2-C3-C4-C5 0°; C4-C5-C6-C7 -180°; C6-C7-C8-C9 180°; C8-C9-O10-C11 -179°; C9-O10-C11-F12 180°	0.000
2	C2-C3-C4-C5 121°; C4-C5-C6-C7 179°; C6-C7-C8-C9 -180°; C8-C9-O10-C11 180°; C9-O10-C11-F12 180°	0.040
3	C2-C3-C4-C5 -3°; C4-C5-C6-C7 -178°; C6-C7-C8-C9 49°; C8-C9-O10-C11 -179°; C9-O10-C11-F12 60°	0.136
4	C2-C3-C4-C5 1°; C4-C5-C6-C7 43°; C6-C7-C8-C9 -174°; C8-C9-O10-C11 -175°; C9-O10-C11-F12 -61°	0.138
5	C2-C3-C4-C5 -122°; C4-C5-C6-C7 -43°; C6-C7-C8-C9 173°; C8-C9-O10-C11 177°; C9-O10-C11-F12 -179°	0.150

## C#CC/C=C/C=C\C=C\OC(F)(F)F

conformer	shape	energy above the lowest (eV)
1	C2-C3-C4-C5 0°; C4-C5-C6-C7 180°; C6-C7-C8-C9 180°; C8-C9-O10-C11 180°; C9-O10-C11-F12 180°	0.000
2	C2-C3-C4-C5 -122°; C4-C5-C6-C7 -179°; C6-C7-C8-C9 180°; C8-C9-O10-C11 -180°; C9-O10-C11-F12 -180°	0.038
3	C2-C3-C4-C5 0°; C4-C5-C6-C7 180°; C6-C7-C8-C9 180°; C8-C9-O10-C11 -1°; C9-O10-C11-F12 -60°	0.051
4	C2-C3-C4-C5 122°; C4-C5-C6-C7 179°; C6-C7-C8-C9 -179°; C8-C9-O10-C11 0°; C9-O10-C11-F12 -180°	0.089
5	C2-C3-C4-C5 1°; C4-C5-C6-C7 43°; C6-C7-C8-C9 -175°; C8-C9-O10-C11 175°; C9-O10-C11-F12 60°	0.139

## C#CC/C=C/C=C/C=C/Oc1ccccc1

conformer	shape	energy above the lowest (eV)
1	C2-C3-C4-C5 0°; C4-C5-C6-C7 -180°; C6-C7-C8-C9 -179°; C8-C9-O10-C11 153°; C9-O10-C11-C12 -28°	0.000
2	C2-C3-C4-C5 125°; C4-C5-C6-C7 -179°; C6-C7-C8-C9 -180°; C8-C9-O10-C11 154°; C9-O10-C11-C12 -29°	0.026
3	C2-C3-C4-C5 124°; C4-C5-C6-C7 -180°; C6-C7-C8-C9 180°; C8-C9-O10-C11 -153°; C9-O10-C11-C12 -154°	0.026
4	C2-C3-C4-C5 125°; C4-C5-C6-C7 -179°; C6-C7-C8-C9 -179°; C8-C9-O10-C11 -2°; C9-O10-C11-C12 99°	0.052
5	C2-C3-C4-C5 -121°; C4-C5-C6-C7 -179°; C6-C7-C8-C9 -178°; C8-C9-O10-C11 -1°; C9-O10-C11-C12 -84°	0.052

## C#CC/C=C/C=C\C=C/Oc1ccccc1

conformer	shape	energy above the lowest (eV)
1	C2-C3-C4-C5 0°; C4-C5-C6-C7 -180°; C6-C7-C8-C9 -178°; C8-C9-O10-C11 -154°; C9-O10-C11-C12 -152°	0.000
2	C2-C3-C4-C5 -125°; C4-C5-C6-C7 180°; C6-C7-C8-C9 -179°; C8-C9-O10-C11 -151°; C9-O10-C11-C12 -153°	0.034
3	C2-C3-C4-C5 124°; C4-C5-C6-C7 -180°; C6-C7-C8-C9 176°; C8-C9-O10-C11 155°; C9-O10-C11-C12 152°	0.034
4	C2-C3-C4-C5 126°; C4-C5-C6-C7 -179°; C6-C7-C8-C9 -179°; C8-C9-O10-C11 -155°; C9-O10-C11-C12 -152°	0.034
5	C2-C3-C4-C5 123°; C4-C5-C6-C7 180°; C6-C7-C8-C9 -176°; C8-C9-O10-C11 -155°; C9-O10-C11-C12 -152°	0.035

## C#CC/C=C/C=C\C=C\Oc1ccccc1

conformer	shape	energy above the lowest (eV)
1	C2-C3-C4-C5 0°; C4-C5-C6-C7 179°; C6-C7-C8-C9 -178°; C8-C9-O10-C11 -1°; C9-O10-C11-C12 97°	0.000
2	C2-C3-C4-C5 -123°; C4-C5-C6-C7 -180°; C6-C7-C8-C9 179°; C8-C9-O10-C11 -155°; C9-O10-C11-C12 29°	0.024
3	C2-C3-C4-C5 123°; C4-C5-C6-C7 -180°; C6-C7-C8-C9 -179°; C8-C9-O10-C11 1°; C9-O10-C11-C12 91°	0.037
4	C2-C3-C4-C5 -126°; C4-C5-C6-C7 179°; C6-C7-C8-C9 -179°; C8-C9-O10-C11 1°; C9-O10-C11-C12 93°	0.038
5	C2-C3-C4-C5 1°; C4-C5-C6-C7 -171°; C6-C7-C8-C9 44°; C8-C9-O10-C11 158°; C9-O10-C11-C12 156°	0.067

## C#CC/C=C/C=C/C=C/S(C)(=O)=O

conformer	shape	energy above the lowest (eV)
1	C2-C3-C4-C5 0°; C4-C5-C6-C7 -180°; C6-C7-C8-C9 -179°; C8-C9-S10-C11 112°	0.000
2	C2-C3-C4-C5 -124°; C4-C5-C6-C7 -180°; C6-C7-C8-C9 -180°; C8-C9-S10-C11 -111°	0.035
3	C2-C3-C4-C5 126°; C4-C5-C6-C7 -179°; C6-C7-C8-C9 179°; C8-C9-S10-C11 -113°	0.037